Relaxed molecules, calculated positions (Å). Atoms in the order of the SMILES, hydrogens last

# N#C/C(CCC(=O)O)=N/O

{"atoms": ["N", "C", "C", "C", "C", "C", "O", "O", "N", "O", "H", "H", "H", "H", "H", "H"],
 "positions": [[2.369, -0.804, 1.37], [1.837, -0.095, 0.625], [1.098, 0.685, -0.33], [-0.147, 0.121, -0.954], [-0.696, -1.101, -0.239], [-1.188, -0.763, 1.143], [-1.19, 0.339, 1.625], [-1.64, -1.851, 1.79], [1.614, 1.829, -0.598], [0.852, 2.492, -1.547], [-0.89, 0.917, -0.974], [0.08, -0.126, -1.992], [0.043, -1.896, -0.15], [-1.535, -1.519, -0.796], [-1.921, -1.554, 2.665], [1.315, 3.329, -1.636]]}

Bonds of each atom but hydrogen, with their lengths:
N1: C2 1.158
C2: N1 1.158, C3 1.438
C3: C2 1.438, C4 1.502, N9 1.283
C4: C3 1.502, C5 1.519, H11 1.089, H12 1.091
C5: C4 1.519, C6 1.505, H13 1.089, H14 1.090
C6: C5 1.505, O7 1.203, O8 1.344
O7: C6 1.203
O8: C6 1.344, H15 0.966
N9: C3 1.283, O10 1.386
O10: N9 1.386, H16 0.961

Double bonds: C3=N9, C6=O7
Triple bond: N1#C2

# FC(F)/C=C\C=C\c1ccc(Cl)cc1

{"atoms": ["F", "C", "F", "C", "C", "C", "C", "C", "C", "C", "C", "Cl", "C", "C", "H", "H", "H", "H", "H", "H", "H", "H", "H"],
 "positions": [[-4.628, -1.689, -0.814], [-3.571, -1.242, -1.55], [-4.038, -1.055, -2.817], [-2.494, -2.263, -1.556], [-1.243, -2.072, -1.106], [-0.694, -0.859, -0.535], [0.578, -0.801, -0.101], [1.248, 0.349, 0.502], [2.582, 0.218, 0.897], [3.272, 1.269, 1.487], [2.617, 2.475, 1.684], [3.458, 3.792, 2.424], [1.291, 2.64, 1.298], [0.617, 1.581, 0.713], [-3.283, -0.27, -1.158], [-2.788, -3.221, -1.961], [-0.558, -2.91, -1.169], [-1.33, 0.012, -0.454], [1.186, -1.695, -0.197], [3.09, -0.726, 0.742], [4.302, 1.158, 1.791], [0.801, 3.588, 1.459], [-0.414, 1.721, 0.419]]}

Bonds of each atom but hydrogen, with their lengths:
F1: C2 1.363
C2: F1 1.363, F3 1.363, C4 1.484, H15 1.087
F3: C2 1.363
C4: C2 1.484, C5 1.343, H16 1.081
C5: C4 1.343, C6 1.449, H17 1.084
C6: C5 1.449, C7 1.345, H18 1.082
C7: C6 1.345, C8 1.461, H19 1.085
C8: C7 1.461, C9 1.397, C14 1.400
C9: C8 1.397, C10 1.389, H20 1.083
C10: C9 1.389, C11 1.386, H21 1.080
C11: C10 1.386, Cl12 1.729, C13 1.391
Cl12: C11 1.729
C13: C11 1.391, C14 1.385, H22 1.079
C14: C8 1.400, C13 1.385, H23 1.081

Double bonds: C4=C5, C6=C7
Aromatic bonds: C8:C9, C8:C14, C9:C10, C10:C11, C11:C13, C13:C14

# C=CCCOC(=O)CCC=C

{"atoms": ["C", "C", "C", "C", "O", "C", "O", "C", "C", "C", "C", "H", "H", "H", "H", "H", "H", "H", "H", "H", "H", "H", "H", "H", "H"],
 "positions": [[-2.032, 1.455, 2.327], [-1.258, 0.439, 2.7], [0.176, 0.584, 3.103], [1.121, -0.155, 2.17], [1.059, 0.417, 0.855], [0.266, -0.206, -0.037], [-0.303, -1.247, 0.173], [0.179, 0.592, -1.311], [-0.401, -0.206, -2.474], [0.491, -1.336, -2.89], [1.107, -1.408, -4.069], [-3.06, 1.299, 2.033], [-1.656, 2.471, 2.311], [-1.659, -0.568, 2.693], [0.328, 0.178, 4.107], [0.45, 1.64, 3.129], [2.153, -0.032, 2.489], [0.877, -1.213, 2.112], [-0.448, 1.457, -1.085], [1.171, 0.975, -1.547], [-1.372, -0.601, -2.174], [-0.558, 0.465, -3.319], [0.636, -2.124, -2.16], [0.981, -0.639, -4.82], [1.751, -2.24, -4.316]]}

Bonds of each atom but hydrogen, with their lengths:
C1: C2 1.331, H12 1.081, H13 1.083
C2: C1 1.331, C3 1.497, H14 1.084
C3: C2 1.497, C4 1.520, H15 1.094, H16 1.091
C4: C3 1.520, O5 1.435, H17 1.087, H18 1.087
O5: C4 1.435, C6 1.346
C6: O5 1.346, O7 1.205, C8 1.506
O7: C6 1.205
C8: C6 1.506, C9 1.525, H19 1.092, H20 1.089
C9: C8 1.525, C10 1.499, H21 1.090, H22 1.090
C10: C9 1.499, C11 1.332, H23 1.084
C11: C10 1.332, H24 1.082, H25 1.081

Double bonds: C1=C2, C6=O7, C10=C11

# CC(=O)C/C=C/C=C/c1cccs1

{"atoms": ["C", "C", "O", "C", "C", "C", "C", "C", "C", "C", "C", "C", "S", "H", "H", "H", "H", "H", "H", "H", "H", "H", "H", "H", "H"],
 "positions": [[2.0, -0.073, 3.854], [0.573, -0.463, 4.136], [-0.039, -0.037, 5.089], [-0.085, -1.399, 3.133], [-0.566, -0.617, 1.949], [-0.092, -0.768, 0.704], [-0.558, -0.009, -0.435], [-0.091, -0.198, -1.685], [-0.519, 0.512, -2.871], [-0.065, 0.309, -4.152], [-0.688, 1.155, -5.106], [-1.605, 1.991, -4.536], [-1.716, 1.755, -2.843], [2.094, 0.284, 2.829], [2.32, 0.694, 4.552], [2.641, -0.95, 3.953], [0.626, -2.159, 2.807], [-0.922, -1.879, 3.641], [-1.338, 0.122, 2.138], [0.678, -1.511, 0.516], [-1.325, 0.737, -0.252], [0.673, -0.95, -1.849], [0.688, -0.426, -4.391], [-0.467, 1.146, -6.163], [-2.219, 2.732, -5.018]]}

Bonds of each atom but hydrogen, with their lengths:
C1: C2 1.506, H14 1.089, H15 1.085, H16 1.091
C2: C1 1.506, O3 1.210, C4 1.522
O3: C2 1.210
C4: C2 1.522, C5 1.498, H17 1.091, H18 1.090
C5: C4 1.498, C6 1.341, H19 1.085
C6: C5 1.341, C7 1.446, H20 1.086
C7: C6 1.446, C8 1.348, H21 1.085
C8: C7 1.348, C9 1.447, H22 1.084
C9: C8 1.447, C10 1.374, S13 1.726
C10: C9 1.374, C11 1.419, H23 1.079
C11: C10 1.419, C12 1.366, H24 1.080
C12: C11 1.366, S13 1.713, H25 1.076
S13: C9 1.726, C12 1.713

Double bonds: C2=O3, C5=C6, C7=C8
Aromatic bonds: C9:C10, C9:S13, C10:C11, C11:C12, C12:S13

# CC(=O)/N=C/C=C\OC(C)=O

{"atoms": ["C", "C", "O", "N", "C", "C", "C", "O", "C", "C", "O", "H", "H", "H", "H", "H", "H", "H", "H", "H"],
 "positions": [[-3.958, -0.764, 1.44], [-2.516, -0.416, 1.657], [-2.138, 0.487, 2.368], [-1.622, -1.295, 0.991], [-0.6, -0.735, 0.461], [0.419, -1.524, -0.198], [1.501, -0.995, -0.781], [1.685, 0.362, -0.793], [2.842, 0.828, -1.368], [2.882, 2.32, -1.292], [3.671, 0.11, -1.848], [-4.15, -1.75, 1.859], [-4.169, -0.824, 0.373], [-4.595, -0.025, 1.914], [-0.471, 0.347, 0.495], [0.3, -2.597, -0.21], [2.275, -1.569, -1.264], [2.822, 2.632, -0.252], [2.022, 2.733, -1.813], [3.802, 2.677, -1.741]]}

Bonds of each atom but hydrogen, with their lengths:
C1: C2 1.499, H12 1.088, H13 1.089, H14 1.085
C2: C1 1.499, O3 1.210, N4 1.420
O3: C2 1.210
N4: C2 1.420, C5 1.280
C5: N4 1.280, C6 1.447, H15 1.090
C6: C5 1.447, C7 1.338, H16 1.080
C7: C6 1.338, O8 1.369, H17 1.078
O8: C7 1.369, C9 1.373
C9: O8 1.373, C10 1.494, O11 1.197
C10: C9 1.494, H18 1.087, H19 1.087, H20 1.084
O11: C9 1.197

Double bonds: C2=O3, N4=C5, C6=C7, C9=O11

# O=C1NC(=O)[C@@H](F)[C@H]1Oc1ccccc1

{"atoms": ["O", "C", "N", "C", "O", "C", "F", "C", "O", "C", "C", "C", "C", "C", "C", "H", "H", "H", "H", "H", "H", "H", "H"],
 "positions": [[-2.668, -0.421, -0.55], [-2.202, 0.135, 0.409], [-2.702, 0.079, 1.697], [-2.059, 0.918, 2.599], [-2.222, 0.949, 3.784], [-1.175, 1.821, 1.738], [-0.048, 2.212, 2.378], [-0.926, 0.992, 0.478], [0.178, 0.164, 0.746], [0.886, -0.341, -0.324], [0.366, -0.476, -1.604], [1.178, -1.009, -2.604], [2.478, -1.407, -2.331], [2.978, -1.274, -1.036], [2.188, -0.738, -0.032], [-3.456, -0.534, 1.963], [-1.766, 2.705, 1.484], [-0.782, 1.583, -0.425], [-0.659, -0.217, -1.819], [0.775, -1.12, -3.601], [3.096, -1.824, -3.113], [3.988, -1.58, -0.811], [2.558, -0.616, 0.975]]}

Bonds of each atom but hydrogen, with their lengths:
O1: C2 1.202
C2: O1 1.202, N3 1.383, C8 1.539
N3: C2 1.383, C4 1.390, H16 1.007
C4: N3 1.390, O5 1.197, C6 1.529
O5: C4 1.197
C6: C4 1.529, F7 1.354, C8 1.529, H17 1.093
F7: C6 1.354
C8: C2 1.539, C6 1.529, O9 1.406, H18 1.089
O9: C8 1.406, C10 1.379
C10: O9 1.379, C11 1.388, C15 1.392
C11: C10 1.388, C12 1.394, H19 1.079
C12: C11 1.394, C13 1.387, H20 1.081
C13: C12 1.387, C14 1.395, H21 1.080
C14: C13 1.395, C15 1.385, H22 1.079
C15: C10 1.392, C14 1.385, H23 1.080

Double bonds: O1=C2, C4=O5
Aromatic bonds: C10:C11, C10:C15, C11:C12, C12:C13, C13:C14, C14:C15